# Calculated isomers (isolated molecules, 298.15 K)

## C7H15BO (±0.018 eV)

isomer                ΔH relative to the lowest isomer listed (eV)
COCBCC1CCC1           0.477
OCCBCC1CCC1           0.000
CC(C)(C)BC[C@@H]1CO1  0.203

## C11H9NO2 (±0.01 eV)

isomer                           ΔH relative to the lowest isomer listed (eV)
C#C/C=C\Cc1ccc([N+](=O)[O-])cc1  0.000
C#C/C=C/Cc1ccc([N+](=O)[O-])cc1  0.035

## C11H14N2O3 (±0.03 eV)

isomer                              ΔH relative to the lowest isomer listed (eV)
COC(=O)c1cccc(NC(=O)CCN)c1          0.172
COCC(=O)Nc1cccc(NC(C)=O)c1          0.487
CC(C)c1cccc(NC(=O)C[N+](=O)[O-])c1  3.039
CC(C)CC(=O)Nc1cccc([N+](=O)[O-])c1  2.933
COc1cccc(NC(=O)CNC(C)=O)c1          0.341
CC(=O)OCC(=O)Nc1cccc(CN)c1          0.305
CC(=O)Nc1cccc(NC(=O)CCO)c1          0.000
CC(=O)Oc1cccc(NC(=O)CCN)c1          0.214
CC(=O)Nc1cccc(C(=O)OCCN)c1          0.196
CN(C)CC(=O)Nc1cccc(C(=O)O)c1        0.212
CN(C)c1cccc(NC(=O)CC(=O)O)c1        0.267
COC(=O)CC(=O)Nc1cccc(CN)c1          0.341

## C8H15BrN2O3S2 (±0.011 eV)

isomer                                             ΔH relative to the lowest isomer listed (eV)
CS(=O)(=O)[C@@]12C[C@H](NO)[C@@H](Br)S[C@@H]1CCN2  0.000
CS(=O)(=O)[C@@]12C[C@@H](NO)[C@H](Br)S[C@H]1CCN2   0.306
CS(=O)(=O)[C@@]12C[C@@H](NO)[C@@H](Br)S[C@H]1CCN2  0.239
CS(=O)(=O)[C@@]12C[C@@H](NO)[C@H](Br)S[C@@H]1CCN2  0.045

## C8H10N2O2 (±0.01 eV)

isomer                  ΔH relative to the lowest isomer listed (eV)
CC(=O)NC/C=C\C(=O)CC#N  0.025
CC(=O)NC/C=C/C(=O)CC#N  0.000

## C7H17NO3SSi (±0.02 eV)

isomer                              ΔH relative to the lowest isomer listed (eV)
C[Si](C)(C)COC(=N)CS(C)(=O)=O       1.103
C[Si](C)(C)[C@@]1(S(N)(=O)=O)CCOC1  0.751
C[Si](C)(C)CC(=O)NCS(C)(=O)=O       0.000